Computed reaction enthalpies from bond strengths (isolated molecules, 298.15 K, bond dissociation enthalpies in kJ/mol, ±3 kJ/mol)

CC(=O)NCCc1cccc(S(C)(=O)=O)c1 + water, O -> methanol, CO + CS(=O)(=O)c1cccc(CCNC=O)c1: ΔH 90 kJ/mol
  broken: C-C in CC(=O)NCCc1cccc(S(C)(=O)=O)c1 375, O-H in water, O 496
  formed: C-O in methanol, CO 384, C-H in CS(=O)(=O)c1cccc(CCNC=O)c1 397